Computed vibrations (isolated molecules, harmonic):

CN(C)/N=C\C=C\C(F)(F)F, C6H9F3N2

Harmonic vibrations (cm^-1): 29, 62, 74, 106, 167, 220, 225, 250, 289, 334, 369, 400, 425, 455, 528, 560, 612, 681, 718, 824, 855, 883, 938, 1003, 1024, 1049, 1119, 1125, 1179, 1180, 1195, 1250, 1270, 1282, 1311, 1337, 1378, 1438, 1467, 1489, 1500, 1505, 1520, 1639, 1710, 2990, 3000, 3102, 3107, 3146, 3153, 3156, 3191, 3211
Zero-point energy: 400.9 kJ/mol
Entropy at 298.15 K (vibrations below 60 cm^-1 counted as 60): 445.4 J/(mol K)
Rotational constants (GHz): 2.634, 0.430, 0.413

CN(C)/N=C\C=C/C(F)F, C6H10F2N2

Harmonic vibrations (cm^-1): 28, 43, 82, 125, 166, 218, 243, 250, 331, 374, 413, 429, 444, 509, 602, 635, 741, 810, 821, 920, 1001, 1017, 1028, 1050, 1091, 1119, 1141, 1161, 1183, 1244, 1256, 1274, 1343, 1374, 1400, 1439, 1447, 1468, 1490, 1501, 1504, 1520, 1626, 1702, 2991, 3001, 3102, 3107, 3127, 3147, 3153, 3171, 3179, 3194
Zero-point energy: 423.1 kJ/mol
Entropy at 298.15 K (vibrations below 60 cm^-1 counted as 60): 431.0 J/(mol K)
Rotational constants (GHz): 3.682, 0.495, 0.470

CN(C)/N=C\C=C/C(N)=O, C6H11N3O

Harmonic vibrations (cm^-1): 37, 47, 86, 135, 182, 219, 245, 249, 268, 337, 370, 393, 424, 482, 529, 576, 659, 723, 779, 819, 833, 864, 943, 1005, 1026, 1049, 1077, 1118, 1124, 1181, 1233, 1255, 1273, 1312, 1350, 1437, 1447, 1467, 1489, 1500, 1504, 1518, 1617, 1628, 1676, 1754, 2988, 2998, 3099, 3103, 3145, 3151, 3158, 3178, 3213, 3609, 3748
Zero-point energy: 458.4 kJ/mol
Entropy at 298.15 K (vibrations below 60 cm^-1 counted as 60): 434.7 J/(mol K)
Rotational constants (GHz): 4.075, 0.550, 0.530

CN(C)/N=C/C=C/C1CC1, C8H14N2

Harmonic vibrations (cm^-1): 47, 77, 81, 128, 206, 220, 238, 243, 265, 301, 383, 400, 446, 475, 532, 612, 779, 823, 837, 853, 884, 915, 924, 978, 990, 1050, 1060, 1062, 1074, 1118, 1131, 1163, 1168, 1204, 1214, 1222, 1271, 1294, 1303, 1322, 1372, 1418, 1440, 1462, 1473, 1492, 1494, 1512, 1514, 1522, 1627, 1700, 2969, 2985, 3088, 3098, 3107, 3123, 3141, 3144, 3149, 3159, 3170, 3173, 3231, 3245
Zero-point energy: 550.9 kJ/mol
Entropy at 298.15 K (vibrations below 60 cm^-1 counted as 60): 434.2 J/(mol K)
Rotational constants (GHz): 5.291, 0.398, 0.385